Calculated conformers (gas phase, atoms numbered as in the SMILES, hydrogens last, ±0.004 eV)

FC(F)(F)O[C@@H]1CCC[C@@]1(Cl)OC(F)(F)F

{"conformer": "1", "shape": "F1-C2-O5-C6 178°; C2-O5-C6-C7 -108°; C9-C10-O12-C13 -45°; C10-O12-C13-F14 -42°", "energy_above_the_lowest_ev": 0.000}
{"conformer": "2", "shape": "F1-C2-O5-C6 176°; C2-O5-C6-C7 -101°; C9-C10-O12-C13 -43°; C10-O12-C13-F14 -165°", "energy_above_the_lowest_ev": 0.021}
{"conformer": "3", "shape": "F1-C2-O5-C6 58°; C2-O5-C6-C7 -108°; C9-C10-O12-C13 -79°; C10-O12-C13-F14 36°", "energy_above_the_lowest_ev": 0.046}
{"conformer": "4", "shape": "F1-C2-O5-C6 161°; C2-O5-C6-C7 -162°; C9-C10-O12-C13 -73°; C10-O12-C13-F14 39°", "energy_above_the_lowest_ev": 0.072}

FC(F)(F)O[C@@H]1CCC[C@]1(Cl)OC(F)(F)F

{"conformer": "1", "shape": "F1-C2-O5-C6 -63°; C2-O5-C6-C7 -113°; C9-C10-O12-C13 40°; C10-O12-C13-F14 -75°", "energy_above_the_lowest_ev": 0.000}
{"conformer": "2", "shape": "F1-C2-O5-C6 178°; C2-O5-C6-C7 -96°; C9-C10-O12-C13 175°; C10-O12-C13-F14 155°", "energy_above_the_lowest_ev": 0.018}
{"conformer": "3", "shape": "F1-C2-O5-C6 179°; C2-O5-C6-C7 -121°; C9-C10-O12-C13 69°; C10-O12-C13-F14 -37°", "energy_above_the_lowest_ev": 0.038}
{"conformer": "4", "shape": "F1-C2-O5-C6 -63°; C2-O5-C6-C7 -101°; C9-C10-O12-C13 45°; C10-O12-C13-F14 42°", "energy_above_the_lowest_ev": 0.070}
{"conformer": "5", "shape": "F1-C2-O5-C6 -64°; C2-O5-C6-C7 -98°; C9-C10-O12-C13 81°; C10-O12-C13-F14 84°", "energy_above_the_lowest_ev": 0.104}

O=S(=O)(C/C=C\c1cnncn1)c1nnno1

{"conformer": "1", "shape": "O1-S2-C4-C5 42°; S2-C4-C5-C6 105°; C5-C6-C7-C8 164°; O1-S2-C13-N14 -30°", "energy_above_the_lowest_ev": 0.000}
{"conformer": "2", "shape": "O1-S2-C4-C5 42°; S2-C4-C5-C6 122°; C5-C6-C7-C8 -160°; O1-S2-C13-N14 -130°", "energy_above_the_lowest_ev": 0.029}
{"conformer": "3", "shape": "O1-S2-C4-C5 -44°; S2-C4-C5-C6 86°; C5-C6-C7-C8 -173°; O1-S2-C13-N14 122°", "energy_above_the_lowest_ev": 0.037}
{"conformer": "4", "shape": "O1-S2-C4-C5 45°; S2-C4-C5-C6 -84°; C5-C6-C7-C8 170°; O1-S2-C13-N14 -124°", "energy_above_the_lowest_ev": 0.037}

C[C@@H](C=O)c1ccc(C#N)cc1

{"conformer": "1", "shape": "C1-C2-C3-O4 4°; C1-C2-C5-C6 113°", "energy_above_the_lowest_ev": 0.000}
{"conformer": "2", "shape": "C1-C2-C3-O4 -119°; C1-C2-C5-C6 -25°", "energy_above_the_lowest_ev": 0.041}